# Bonds broken and formed, calculated (gas phase, 298.15 K, bond dissociation enthalpies in kJ/mol, ±2 kJ/mol)

C=CCCC(CN)CN + hydrogen chloride (Cl) -> C=CCCC(Cl)CN + methylamine (CN): ΔH 16 kJ/mol
  broken: C-C in C=CCCC(CN)CN 338, Cl-H in hydrogen chloride (Cl) 431
  formed: C-Cl in C=CCCC(Cl)CN 365, C-H in methylamine (CN) 388

CC#CC(C)CN + water (O) -> CC#CC(C)(O)CN + hydrogen ([H][H]): ΔH 65 kJ/mol
  broken: C-H in CC#CC(C)CN 366, O-H in water (O) 496
  formed: C-O in CC#CC(C)(O)CN 362, H-H in hydrogen ([H][H]) 435